**Computed reaction enthalpies from bond strengths (gas phase, 298.15 K, bond dissociation enthalpies in kcal/mol, ±0.5 kcal/mol)**

CC(CCC(F)(F)F)C(C)(C)C + hydrogen peroxide (OO) → OCC(F)(F)F + CC(CO)C(C)(C)C
Broken: C-C in CC(CCC(F)(F)F)C(C)(C)C 91.7, O-O in hydrogen peroxide (OO) 50.1
Formed: C-O in OCC(F)(F)F 95.1, C-O in CC(CO)C(C)(C)C 93.0
ΔH = 141.8 - 188.1 = -46.3 kcal/mol

OCc1cnoc1 + chloromethane (CCl) → methane (C) + OC(Cl)c1cnoc1
Broken: H-C in OCc1cnoc1 86.6, C-Cl in chloromethane (CCl) 83.6
Formed: H-C in methane (C) 104.7, C-Cl in OC(Cl)c1cnoc1 73.5
ΔH = 170.2 - 178.2 = -8.0 kcal/mol